Isomers (calculated, gas phase, 298.15 K)

C7H15FNPS (±0.009 eV)

isomer	ΔH relative to the lowest isomer listed (eV)
CP(C)[C@H]1CSCN[C@@H](F)C1	0.000
CP(C)[C@H]1CSCN[C@H](F)C1	0.070

C11H11ClF3NO2 (±0.012 eV)

isomer	ΔH relative to the lowest isomer listed (eV)
CO/C(Cc1ccc(Cl)cc1)=N\COC(F)(F)F	0.126
CO/C(Cc1ccc(Cl)cc1)=N/COC(F)(F)F	0.000

C9H14O (±0.009 eV)

isomer	ΔH relative to the lowest isomer listed (eV)
C=CCC(=C)/C=C/CCO	0.000
C=CCC(=C)/C=C\CCO	0.191

C15H23NO (±0.012 eV)

isomer	ΔH relative to the lowest isomer listed (eV)
CCOc1cnccc1C[C@H]1CCC[C@H](C)C1	0.075
CCOc1cnccc1C[C@H]1CCC[C@@H](C)C1	0.000

C7H12F3NS (±0.02 eV)

isomer	ΔH relative to the lowest isomer listed (eV)
FC(F)(F)N1CCCCC[C@H]1S	0.190
CS[C@H]1CC[C@H](C(F)(F)F)CN1	0.000

C12H13F2N5O (±0.04 eV)

isomer	ΔH relative to the lowest isomer listed (eV)
FC(F)N1CNC[C@H]1OCc1ccnc2ncncc12	0.000
C#Cc1ccn([C@](C)(c2ncn[nH]2)C(F)(F)CCO)n1	1.666